# Interaction energies of CC1CC1 and c1ccncc1, C···N, calculated (isolated molecules, molecules kept rigid in the shapes that they have in contact, zero with the same shapes far apart, machine-learned potential, ±0.4 kJ/mol)

distance (Å),interaction energy (kJ/mol)
3.03,-5.1
3.23,-10.1
3.43,-11.3
3.63,-10.7
3.83,-9.3
4.13,-7.2
4.43,-5.3
4.93,-3.1
5.43,-1.9
6.43,-0.7
7.43,-0.3
9.43,-0.1